Enthalpies of isomers, calculated (isolated molecules, 298.15 K)

C10H9ClO (±0.5 kcal/mol):

isomer,ΔH relative to the lowest isomer listed (kcal/mol)
CC(=O)/C=C/c1ccc(Cl)cc1,0.0
CC(=O)/C=C/c1cccc(Cl)c1,0.1
O=CC/C=C/c1ccc(Cl)cc1,9.1
C=C[C@@H]1O[C@H]1c1ccc(Cl)cc1,29.7
Cl[C@@H]1C=C(Oc2ccccc2)C1,30.4
C#CC[C@@H](O)c1ccc(Cl)cc1,32.0
C=C(c1ccc(Cl)cc1)[C@@H]1CO1,32.0
COCC#Cc1ccc(Cl)cc1,43.2

C11H12OS (±0.2 kcal/mol):

isomer,ΔH relative to the lowest isomer listed (kcal/mol)
C=CC(=C)CO/C=C\c1cccs1,0.0
C=CC(=C)CO/C=C/c1cccs1,0.4

C16H26N4OS2 (±1 kcal/mol):

isomer,ΔH relative to the lowest isomer listed (kcal/mol)
CC(=O)N[C@@H]1C[C@@H]2CCS[C@@H]2[C@@H](N)[C@H]1CCCc1csnc1N,0.0
CS[C@@H]1CCC[C@@H]2CC[C@]2([C@H](C(N)=O)N(CN)c2cc[nH]c2)S1,42.6

C15H12ClNO (±0.3 kcal/mol):

isomer,ΔH relative to the lowest isomer listed (kcal/mol)
O=C[C@@H](/C=C/c1ccncc1)c1ccc(Cl)cc1,0.0
O=C[C@@H](/C=C\c1ccncc1)c1ccc(Cl)cc1,1.7

C5H11NO2 (±0.4 kcal/mol):

isomer,ΔH relative to the lowest isomer listed (kcal/mol)
CC(C)NCC(=O)O,0.0
CO[C@@H](C)CC(N)=O,5.1
C=CCC(O)(O)CN,17.0
CCN(C=O)COC,18.4
NC[C@@H](C=O)CCO,20.3
NC/C=C(\O)CCO,22.5
N/C=C\[C@@H](O)CCO,25.6
CN(/C=C\O)CCO,38.9
COCC/N=C/CO,40.4
ON[C@@H]1CCC[C@@H]1O,46.8
CC(C)CC[N+](=O)[O-],65.4
CN(C)C1COOC1,91.1

C15H17N3O3S2 (±1 kcal/mol):

isomer,ΔH relative to the lowest isomer listed (kcal/mol)
O=S(=O)(N[C@@H]1CCc2ccccc2OC1)[C@@H]1CCc2snnc21,0.0
O=C(c1csnn1)C1(S(=O)(=O)c2ccncc2)CCCCCC1,10.7